Geometry and vibrations, calculated (gas phase, Å, at the energy minimum)

COC(=O)[C@@H]1N[C@H]1CCO, C6H11NO3

Vibrational wavenumbers, cm⁻¹: 45, 71, 104, 143, 153, 212, 226, 239, 318, 384, 403, 439, 580, 631, 724, 744, 821, 855, 896, 912, 934, 1009, 1047, 1074, 1089, 1108, 1126, 1174, 1186, 1213, 1219, 1251, 1261, 1278, 1295, 1381, 1389, 1408, 1467, 1472, 1481, 1492, 1498, 1508, 1524, 1783, 2998, 3037, 3070, 3085, 3099, 3149, 3154, 3187, 3207, 3490, 3717
Zero-point energy: 465 kJ/mol
Entropy at 298.15 K (vibrations below 60 cm^-1 counted as 60): 422.8 J/(mol K)
Rotational constants (GHz): 3.578, 0.603, 0.580

21
COC(=O)[C@@H]1N[C@H]1CCO C6H11NO3
H -0.9540 0.7973 2.3822
H 0.6968 -0.7980 2.7794
C 0.8048 0.3793 -1.4327
O 0.4686 1.5578 -1.9620
H 0.1113 1.1822 0.4829
H 1.6827 -1.2529 0.1686
H 0.5459 2.7270 -3.6016
C -1.1298 -0.2533 2.6401
O -0.0529 -0.7754 3.3882
C -1.4171 -1.0666 1.3862
N 1.0373 -0.7613 0.7806
H 0.3553 0.9866 -3.9550
H -0.4402 -1.7029 -0.4877
C -0.3357 -1.0083 0.3375
H -1.5543 -2.1083 1.6825
C 0.8550 1.7242 -3.3333
H -2.3547 -0.7285 0.9384
H 1.9303 1.6097 -3.4357
H -2.0028 -0.2793 3.2896
C 0.3577 0.2611 -0.0221
O 1.3959 -0.4905 -2.0261

COC(=O)[C@@H]1N[C@@H]1Cc1ccccc1, C11H13NO2

Vibrational wavenumbers, cm⁻¹: 17, 47, 71, 86, 130, 161, 172, 217, 259, 315, 353, 367, 412, 429, 436, 506, 596, 629, 704, 714, 751, 779, 819, 831, 862, 863, 923, 937, 961, 990, 996, 1006, 1019, 1050, 1053, 1066, 1102, 1139, 1172, 1181, 1185, 1200, 1209, 1217, 1233, 1250, 1273, 1309, 1332, 1348, 1366, 1428, 1452, 1485, 1488, 1496, 1497, 1506, 1534, 1633, 1655, 1777, 3050, 3065, 3115, 3146, 3147, 3167, 3172, 3183, 3185, 3194, 3198, 3207, 3466
Zero-point energy: 588 kJ/mol
Entropy at 298.15 K (vibrations below 60 cm^-1 counted as 60): 472.0 J/(mol K)
Rotational constants (GHz): 1.043, 0.524, 0.396

27
COC(=O)[C@@H]1N[C@@H]1Cc1ccccc1 C11H13NO2
H -0.3657 -0.8799 -1.4409
H -4.4024 -0.1320 -0.2119
H 0.5504 1.0909 -2.9304
C -1.1091 -0.8046 -0.6572
C -3.0193 -0.6409 1.3506
H 2.1728 1.7881 -3.0815
C -1.7064 -0.9744 1.6609
C -3.3809 -0.3869 0.0317
C -0.7353 -1.0565 0.6623
C -2.4230 -0.4729 -0.9717
C 1.8836 0.8512 -0.6645
C 1.9383 0.9508 0.8136
H -1.4328 -1.1791 2.6885
H 1.8858 1.9552 1.2052
H 3.1892 -0.6265 0.8402
H -3.7601 -0.5841 2.1358
H 0.9747 0.1328 2.5851
N 2.8229 0.0239 1.5327
C 1.1953 1.9106 -2.6233
H -2.6993 -0.2865 -2.0003
O 2.2930 -0.0828 -1.3136
H 0.7394 -2.1858 1.7277
O 1.3149 1.9375 -1.1969
C 0.6974 -1.3651 1.0090
C 1.3813 -0.1690 1.6273
H 0.7573 2.8633 -2.8958
H 1.2381 -1.6774 0.1174